# Electron affinities of radicals (computed, gas phase, 298.15 K, ±0.6 kcal/mol)

radical: anion, electron affinity (kcal/mol)
[CH2]C(=O)Nc1ccc(C(N)=O)cc1OC: [CH2-]C(=O)Nc1ccc(C(N)=O)cc1OC, 48.6
COc1cc(C(N)=O)ccc1[N]C(C)=O: COc1cc(C(N)=O)ccc1[N-]C(C)=O, 64.7
COc1cc(C([NH])=O)ccc1NC(C)=O: COc1cc(C([NH-])=O)ccc1NC(C)=O, 70.8
[C]#CC(=S)CCN: [C-]#CC(=S)CCN, 85.5
CCOC(=O)COS([O])(=O)=O: CCOC(=O)COS(=O)(=O)[O-], 115.8